Calculated positions (Å), relaxed molecules. Atoms in no particular order

atom,x (Å),y (Å),z (Å)
H1,0.052,-0.509,-3.154
H2,-1.653,-0.080,-3.359
H3,1.878,-1.313,0.911
H4,0.433,1.645,-1.842
C5,0.950,-1.366,1.478
H6,0.620,-2.407,1.477
C7,-0.946,0.079,-1.348
C8,-0.939,-0.578,-2.706
C9,-2.337,2.979,-2.771
O10,0.039,-0.622,-0.556
C11,-0.114,-0.559,0.776
H12,-1.914,-0.023,-0.860
C13,-0.557,1.555,-1.391
H14,2.542,-1.077,4.594
H15,3.288,-1.459,2.960
H16,-0.498,1.935,-0.371
C17,2.472,-1.014,3.516
O18,-1.000,0.039,1.331
C19,1.164,-0.889,2.882
C20,-1.522,2.348,-2.147
O21,2.019,0.247,3.014
H22,-3.049,3.547,-3.317
H23,0.281,-0.848,3.508
H24,-1.212,-1.628,-2.622

SMILES: C#CC[C@@H](C)OC(=O)C[C@H]1CO1


atom,x (Å),y (Å),z (Å)
H1,0.709,1.318,-0.630
H2,2.226,1.098,-2.534
C3,0.338,0.303,-0.464
C4,-1.902,-0.940,-0.264
H5,-1.832,-1.338,-1.275
C6,-1.329,0.976,1.250
C7,1.037,0.515,1.915
H8,0.690,-1.343,0.860
C9,-0.351,1.029,2.156
S10,0.570,-0.555,-2.058
H11,1.373,-0.052,2.784
H12,-0.557,1.468,3.124
C13,-3.318,-0.776,0.067
H14,2.155,-0.523,0.386
H15,2.902,-0.272,-1.586
H16,2.542,-0.472,-3.316
C17,-1.157,0.406,-0.133
C18,1.115,-0.358,0.666
N19,-4.431,-0.607,0.328
O20,0.666,-2.008,-1.766
H21,-1.617,1.093,-0.847
C22,2.237,0.018,-2.395
H23,-1.472,-1.686,0.403
H24,1.724,1.362,1.825
H25,-2.316,1.344,1.502

SMILES: C[S@@](=O)[C@@H]1CCC=C[C@@H]1CC#N